Interaction energies of C=CS(C)(=O)=O and acetonitrile (CC#N), S···C (calculated, gas phase, molecules kept rigid in the shapes that they have in contact, zero with the same shapes far apart, from a machine-learned potential, ±0.1 kcal/mol):

distance (Å): interaction energy (kcal/mol)
3.34: -4.3
3.54: -7.3
3.74: -7.9
3.94: -7.6
4.14: -6.8
4.44: -5.5
4.74: -4.3
5.24: -3.0
5.74: -2.1
6.74: -1.1
7.74: -0.7
9.74: -0.3